Conformers (calculated, isolated molecules, atoms numbered as in the SMILES, hydrogens last, from a machine-learned potential, ±0.004 eV)

NC(F)(F)n1ncnc1/C=C(\C(=O)O)c1onnc1S:

conformer  shape                                                                                                                                  ΔE (eV)
1          H21-N1-C2-F3 74°; N1-C2-N5-N6 19°; N8-C9-C10-C11 -23°; C10-C11-C12-O13 -147°; C11-C12-O14-H25 -13°; hydrogen bond O14-H···N8 1.68 Å    0.000
2          H21-N1-C2-F3 -38°; N1-C2-N5-N6 17°; N8-C9-C10-C11 -11°; C10-C11-C12-O13 107°; C11-C12-O14-H25 179°                                     0.047
3          H21-N1-C2-F3 178°; N1-C2-N5-N6 129°; N8-C9-C10-C11 -20°; C10-C11-C12-O13 -151°; C11-C12-O14-H25 -11°; hydrogen bond O14-H···N8 1.66 Å  0.060
4          H21-N1-C2-F3 -180°; N1-C2-N5-N6 113°; N8-C9-C10-C11 20°; C10-C11-C12-O13 150°; C11-C12-O14-H25 12°; hydrogen bond O14-H···N8 1.67 Å    0.062
5          H21-N1-C2-F3 -91°; N1-C2-N5-N6 -18°; N8-C9-C10-C11 -15°; C10-C11-C12-O13 112°; C11-C12-O14-H25 179°                                    0.064

O=C(/C=C\Cc1ccccc1)CC1CC1:

conformer  shape                                                                                           ΔE (eV)
1          O1-C2-C3-C4 17°; C3-C4-C5-C6 -106°; C4-C5-C6-C7 82°; O1-C2-C12-C13 -7°; C2-C12-C13-C14 -88°     0.000
2          O1-C2-C3-C4 17°; C3-C4-C5-C6 -106°; C4-C5-C6-C7 84°; O1-C2-C12-C13 3°; C2-C12-C13-C14 88°       0.002
3          O1-C2-C3-C4 -13°; C3-C4-C5-C6 103°; C4-C5-C6-C7 93°; O1-C2-C12-C13 -8°; C2-C12-C13-C14 -86°     0.003
4          O1-C2-C3-C4 -8°; C3-C4-C5-C6 102°; C4-C5-C6-C7 -88°; O1-C2-C12-C13 -6°; C2-C12-C13-C14 -156°    0.005
5          O1-C2-C3-C4 -27°; C3-C4-C5-C6 -112°; C4-C5-C6-C7 71°; O1-C2-C12-C13 110°; C2-C12-C13-C14 -147°  0.017

CC#CCO/C=C/[C@@H]1CO1:

conformer  shape                                                 ΔE (eV)
1          C3-C4-O5-C6 73°; C4-O5-C6-C7 -2°; C6-C7-C8-C9 72°     0.000
2          C3-C4-O5-C6 -73°; C4-O5-C6-C7 3°; C6-C7-C8-C9 74°     0.001
3          C3-C4-O5-C6 -179°; C4-O5-C6-C7 0°; C6-C7-C8-C9 73°    0.018
4          C3-C4-O5-C6 74°; C4-O5-C6-C7 -3°; C6-C7-C8-C9 -36°    0.029
5          C3-C4-O5-C6 -67°; C4-O5-C6-C7 -179°; C6-C7-C8-C9 71°  0.050

CC#CCO/C=C\[C@@H]1CO1:

conformer  shape                                                    ΔE (eV)
1          C3-C4-O5-C6 67°; C4-O5-C6-C7 -165°; C6-C7-C8-C9 -149°    0.000
2          C3-C4-O5-C6 66°; C4-O5-C6-C7 -169°; C6-C7-C8-C9 -149°    0.001
3          C3-C4-O5-C6 65°; C4-O5-C6-C7 -177°; C6-C7-C8-C9 -149°    0.002
4          C3-C4-O5-C6 -177°; C4-O5-C6-C7 -164°; C6-C7-C8-C9 -150°  0.044
5          C3-C4-O5-C6 -68°; C4-O5-C6-C7 163°; C6-C7-C8-C9 -88°     0.088

NC[C@@H]1CC(=O)N([N+](=O)[O-])C1:

conformer  shape                                                  ΔE (eV)
1          H12-N1-C2-C3 71°; N1-C2-C3-C4 176°; C5-N7-N8-O9 -151°  0.000
2          H12-N1-C2-C3 -74°; N1-C2-C3-C4 -63°; C5-N7-N8-O9 -30°  0.003
3          H12-N1-C2-C3 -155°; N1-C2-C3-C4 57°; C5-N7-N8-O9 32°   0.011
4          H12-N1-C2-C3 -71°; N1-C2-C3-C4 -62°; C5-N7-N8-O9 31°   0.015
5          H12-N1-C2-C3 73°; N1-C2-C3-C4 51°; C5-N7-N8-O9 157°    0.029

C#C[C@@H](CS)[C@@H](S)OC(=O)[C@@H]1CC[C@@H](C(F)F)C1:

conformer  shape                                                                                         ΔE (eV)
1          C2-C3-C4-S5 69°; C3-C4-S5-H23 -61°; C2-C3-C6-S7 69°; C3-C6-S7-H25 -165°; C3-C6-O8-C9 158°     0.000
2          C2-C3-C4-S5 -177°; C3-C4-S5-H23 -82°; C2-C3-C6-S7 -59°; C3-C6-S7-H25 -159°; C3-C6-O8-C9 163°  0.021
3          C2-C3-C4-S5 -179°; C3-C4-S5-H23 62°; C2-C3-C6-S7 -63°; C3-C6-S7-H25 53°; C3-C6-O8-C9 79°      0.036
4          C2-C3-C4-S5 -65°; C3-C4-S5-H23 61°; C2-C3-C6-S7 175°; C3-C6-S7-H25 -163°; C3-C6-O8-C9 161°    0.060
5          C2-C3-C4-S5 65°; C3-C4-S5-H23 -64°; C2-C3-C6-S7 65°; C3-C6-S7-H25 53°; C3-C6-O8-C9 -66°       0.091